Enthalpies of isomers (computed, isolated molecules, 298.15 K, ±0.4 kcal/mol)

C4H4OS

{"isomer": "Oc1cccs1", "delta_h_relative_to_the_lowest_isomer_listed_kcal_per_mol": 0.0}
{"isomer": "Sc1ccco1", "delta_h_relative_to_the_lowest_isomer_listed_kcal_per_mol": 7.3}
{"isomer": "Sc1ccoc1", "delta_h_relative_to_the_lowest_isomer_listed_kcal_per_mol": 9.5}
{"isomer": "O=C=C/C=C\\S", "delta_h_relative_to_the_lowest_isomer_listed_kcal_per_mol": 20.8}
{"isomer": "C#CCC(=O)S", "delta_h_relative_to_the_lowest_isomer_listed_kcal_per_mol": 28.4}
{"isomer": "C#CCC(O)=S", "delta_h_relative_to_the_lowest_isomer_listed_kcal_per_mol": 33.7}
{"isomer": "O=C[C@@H]1C=C1S", "delta_h_relative_to_the_lowest_isomer_listed_kcal_per_mol": 50.6}
{"isomer": "O=CC1=C[C@@H]1S", "delta_h_relative_to_the_lowest_isomer_listed_kcal_per_mol": 56.6}

C6H8N2O

{"isomer": "NCc1ccnc(O)c1", "delta_h_relative_to_the_lowest_isomer_listed_kcal_per_mol": 0.0}
{"isomer": "NCc1cc[nH]c(=O)c1", "delta_h_relative_to_the_lowest_isomer_listed_kcal_per_mol": 0.1}
{"isomer": "CN1C[C@@H](C#N)CC1=O", "delta_h_relative_to_the_lowest_isomer_listed_kcal_per_mol": 0.7}
{"isomer": "COc1ncccc1N", "delta_h_relative_to_the_lowest_isomer_listed_kcal_per_mol": 6.4}
{"isomer": "COc1cccnc1N", "delta_h_relative_to_the_lowest_isomer_listed_kcal_per_mol": 8.6}
{"isomer": "C#C[C@@H]1CC(=O)N(N)C1", "delta_h_relative_to_the_lowest_isomer_listed_kcal_per_mol": 53.2}

C9H17NOS

{"isomer": "CC(C)(C)N1CC[C@@H](S)CC1=O", "delta_h_relative_to_the_lowest_isomer_listed_kcal_per_mol": 0.0}
{"isomer": "CN(/C=C/C1CCC1)C[S@@](C)=O", "delta_h_relative_to_the_lowest_isomer_listed_kcal_per_mol": 67.2}

C11H18

{"isomer": "C=C(C)[C@@H]1C[C@H]2CCC[C@@H]1C2", "delta_h_relative_to_the_lowest_isomer_listed_kcal_per_mol": 0.0}
{"isomer": "C=C[C@@H]1CC[C@H]2CCC[C@@H]2C1", "delta_h_relative_to_the_lowest_isomer_listed_kcal_per_mol": 0.2}
{"isomer": "C#CC(C)(C)C1CCCCC1", "delta_h_relative_to_the_lowest_isomer_listed_kcal_per_mol": 24.8}
{"isomer": "C#C[C@@H]1CC[C@H](C)[C@H]1C(C)C", "delta_h_relative_to_the_lowest_isomer_listed_kcal_per_mol": 27.8}